Calculated conformers (gas phase, atoms numbered as in the SMILES, hydrogens last, from a machine-learned potential, ±0.4 kJ/mol)

CC(=O)CN(C=O)C[S@](C)=O:

{"conformer": "1", "shape": "C1-C2-C4-N5 -174°; C2-C4-N5-C6 -102°; C4-N5-C6-O7 178°; C4-N5-C8-S9 81°; N5-C8-S9-C10 59°", "delta_e_kj_per_mol": 0.00}
{"conformer": "2", "shape": "C1-C2-C4-N5 -159°; C2-C4-N5-C6 -72°; C4-N5-C6-O7 170°; C4-N5-C8-S9 -63°; N5-C8-S9-C10 180°", "delta_e_kj_per_mol": 3.16}
{"conformer": "3", "shape": "C1-C2-C4-N5 162°; C2-C4-N5-C6 83°; C4-N5-C6-O7 2°; C4-N5-C8-S9 66°; N5-C8-S9-C10 59°", "delta_e_kj_per_mol": 5.16}
{"conformer": "4", "shape": "C1-C2-C4-N5 177°; C2-C4-N5-C6 105°; C4-N5-C6-O7 -178°; C4-N5-C8-S9 -81°; N5-C8-S9-C10 177°", "delta_e_kj_per_mol": 5.50}

CC(=O)CN(C=O)C[SiH3]:

{"conformer": "1", "shape": "C1-C2-C4-N5 155°; C2-C4-N5-C6 -72°; C4-N5-C6-O7 -3°; C4-N5-C8-Si9 -63°", "delta_e_kj_per_mol": 0.00}
{"conformer": "2", "shape": "C1-C2-C4-N5 171°; C2-C4-N5-C6 -83°; C4-N5-C6-O7 -8°; C4-N5-C8-Si9 72°", "delta_e_kj_per_mol": 2.62}
{"conformer": "3", "shape": "C1-C2-C4-N5 37°; C2-C4-N5-C6 -108°; C4-N5-C6-O7 178°; C4-N5-C8-Si9 90°", "delta_e_kj_per_mol": 5.09}
{"conformer": "4", "shape": "C1-C2-C4-N5 -173°; C2-C4-N5-C6 -104°; C4-N5-C6-O7 178°; C4-N5-C8-Si9 84°", "delta_e_kj_per_mol": 5.64}
{"conformer": "5", "shape": "C1-C2-C4-N5 32°; C2-C4-N5-C6 -93°; C4-N5-C6-O7 6°; C4-N5-C8-Si9 -69°", "delta_e_kj_per_mol": 6.52}

CC(=O)CN(C=O)Cc1ccccc1:

{"conformer": "1", "shape": "C1-C2-C4-N5 173°; C2-C4-N5-C6 -90°; C4-N5-C6-O7 -5°; C4-N5-C8-C9 65°; N5-C8-C9-C10 -131°", "delta_e_kj_per_mol": 0.00}
{"conformer": "2", "shape": "C1-C2-C4-N5 -175°; C2-C4-N5-C6 95°; C4-N5-C6-O7 4°; C4-N5-C8-C9 -63°; N5-C8-C9-C10 -54°", "delta_e_kj_per_mol": 0.05}
{"conformer": "3", "shape": "C1-C2-C4-N5 -175°; C2-C4-N5-C6 -103°; C4-N5-C6-O7 -3°; C4-N5-C8-C9 59°; N5-C8-C9-C10 59°", "delta_e_kj_per_mol": 0.44}
{"conformer": "4", "shape": "C1-C2-C4-N5 -37°; C2-C4-N5-C6 96°; C4-N5-C6-O7 -3°; C4-N5-C8-C9 73°; N5-C8-C9-C10 87°", "delta_e_kj_per_mol": 1.24}
{"conformer": "5", "shape": "C1-C2-C4-N5 -170°; C2-C4-N5-C6 -113°; C4-N5-C6-O7 -177°; C4-N5-C8-C9 62°; N5-C8-C9-C10 57°", "delta_e_kj_per_mol": 5.05}

CC(=O)CN(C=O)Cc1ccco1:

{"conformer": "1", "shape": "C1-C2-C4-N5 39°; C2-C4-N5-C6 -96°; C4-N5-C6-O7 1°; C4-N5-C8-C9 -71°; N5-C8-C9-C10 98°", "delta_e_kj_per_mol": 0.00}
{"conformer": "2", "shape": "C1-C2-C4-N5 173°; C2-C4-N5-C6 -99°; C4-N5-C6-O7 -2°; C4-N5-C8-C9 63°; N5-C8-C9-C10 -115°", "delta_e_kj_per_mol": 0.95}
{"conformer": "3", "shape": "C1-C2-C4-N5 176°; C2-C4-N5-C6 -91°; C4-N5-C6-O7 -6°; C4-N5-C8-C9 67°; N5-C8-C9-C10 93°", "delta_e_kj_per_mol": 4.85}
{"conformer": "4", "shape": "C1-C2-C4-N5 165°; C2-C4-N5-C6 112°; C4-N5-C6-O7 -175°; C4-N5-C8-C9 -33°; N5-C8-C9-C10 110°", "delta_e_kj_per_mol": 4.98}
{"conformer": "5", "shape": "C1-C2-C4-N5 179°; C2-C4-N5-C6 -95°; C4-N5-C6-O7 -5°; C4-N5-C8-C9 64°; N5-C8-C9-C10 85°", "delta_e_kj_per_mol": 5.03}